Distorted molecules: calculated positions (Å) and forces (eV/Å, ±0.009); atoms in the order of the SMILES, hydrogens last

## CC(=O)NC/C(N)=N/O

Energy above the relaxed shape: 0.55 eV

atom x y z Fx Fy Fz
C1 -0.45 1.35 2.63 9.19 -2.08 0.18
C2 -0.13 0.20 1.64 -1.21 0.57 0.31
O3 -0.77 -0.84 1.71 0.16 -0.18 -0.03
N4 0.81 0.40 0.69 0.04 0.19 0.26
C5 1.13 -0.62 -0.30 0.04 -0.04 0.02
C6 0.15 -0.65 -1.44 0.01 0.02 0.03
N7 -1.07 -1.19 -1.20 0.01 -0.01 0.03
N8 0.57 -0.18 -2.56 0.00 0.00 0.02
O9 -0.49 -0.26 -3.51 -0.01 0.00 -0.01
H10 -0.09 0.95 3.62 -0.87 0.51 -0.94
H11 -1.37 1.61 2.62 -5.98 1.61 -0.07
H12 0.29 2.19 2.41 -1.33 -0.61 0.23
H13 1.24 1.30 0.61 -0.03 0.02 -0.01
H14 1.14 -1.58 0.20 0.01 -0.02 -0.01
H15 2.12 -0.41 -0.71 -0.02 0.00 0.01
H16 -1.34 -1.30 -0.24 0.00 0.00 -0.02
H17 -1.78 -1.03 -1.89 -0.02 0.00 -0.02
H18 -0.08 0.09 -4.30 0.00 0.00 -0.01

## C[C@H](C[C@H]1CO1)OC(=O)CC#N

Energy above the relaxed shape: 5.98 eV

atom x y z Fx Fy Fz
C1 -1.24 -1.38 1.73 6.48 -4.89 -5.35
C2 -1.14 -0.96 0.20 18.10 3.71 12.98
C3 0.27 -1.38 -0.36 -1.13 -4.21 -2.16
C4 1.58 -0.57 0.15 -3.65 -6.22 0.02
C5 2.77 -0.78 -0.65 -6.18 0.61 -3.55
O6 1.87 0.49 -0.55 1.61 2.59 0.03
O7 -0.88 0.45 0.35 -2.17 0.84 -3.50
C8 -1.02 1.02 -0.91 2.06 5.59 4.87
O9 -1.30 0.65 -1.97 -1.20 -2.88 -2.70
C10 -0.65 2.61 -0.76 -1.42 -2.09 -1.42
C11 -1.17 3.14 0.47 -2.65 3.86 5.04
N12 -1.64 3.73 1.43 2.42 -3.16 -4.73
H13 -2.01 -0.94 1.98 -8.39 4.39 3.58
H14 -0.41 -1.11 2.33 0.91 0.55 0.16
H15 -1.33 -2.46 1.76 -0.28 -0.19 0.20
H16 -1.80 -1.19 -0.27 -13.58 -4.30 -9.77
H17 0.12 -1.38 -1.51 0.92 0.51 1.70
H18 0.33 -2.65 -0.22 0.38 3.46 0.06
H19 1.60 -0.89 1.18 0.61 1.73 0.99
H20 2.61 -0.99 -1.69 0.12 -1.03 0.01
H21 3.68 -0.57 -0.43 5.72 1.17 2.25
H22 -1.12 3.06 -1.69 0.67 -0.23 1.36
H23 0.42 2.65 -0.80 0.64 0.16 -0.08